Cube of single atoms of O and P, P16O2, calculated

Start (Å):
P (1.90, -0.09, 0.05); P (3.55, 0.00, 0.00); P (3.92, 1.67, -0.01); P (3.90, 3.46, 0.03); P (2.47, 3.90, -0.01); P (0.56, 3.85, 0.02); P (-0.00, 2.68, 0.01); P (-0.00, 0.04, 2.78); P (2.56, 0.04, 3.93); P (3.83, 0.59, 3.87); P (3.84, 2.37, 3.84); P (3.48, 3.84, 3.93); P (1.66, 3.75, 3.78); P (-0.06, 3.64, 3.85); P (-0.00, 1.87, 3.90); O (3.73, 0.07, 1.79); P (3.85, 3.90, 1.85); O (0.06, 3.85, 1.91)

Relaxed: P16O2
Energy released: 83.4 eV, ±2%

Relaxed positions (Å):
P (1.55, 1.36, 1.61); P (3.25, 0.40, 0.72); P (4.40, 1.75, -0.62); P (3.71, 3.66, -0.91); P (2.57, 4.45, 0.79); P (0.57, 3.80, -0.02); P (0.38, 1.69, -0.12); P (0.51, -0.06, 2.88); P (2.12, -0.55, 4.26); P (4.03, 0.03, 3.56); P (4.61, 2.30, 3.65); P (3.10, 3.72, 4.31); P (1.37, 2.89, 3.22); P (-0.48, 3.94, 2.83); P (-0.39, 1.84, 3.87); O (4.25, -0.08, 1.90); P (4.15, 4.02, 2.38); O (-0.46, 4.28, 1.25)

Fish of single atoms of Be and O, Be8O7

Start (Å):
O (4.13, 0.01, -0.04); Be (2.77, 0.74, 0.08); O (1.55, 1.25, 0.05); O (0.20, 1.85, -0.05); Be (-0.88, 1.20, 0.03); Be (-1.96, 0.33, -0.09); O (-3.02, -0.63, -0.01); Be (-4.07, -1.51, -0.03); Be (-4.05, 0.06, 0.03); O (-4.14, 1.43, 0.11); Be (-2.98, 0.72, 0.03); Be (-0.89, -1.32, 0.05); O (0.18, -2.00, -0.04); Be (1.52, -1.24, 0.00); O (2.86, -0.63, 0.03)

Relaxed: Be4O5 and 2 Be2O
Energy released: 2771 kJ/mol, ±2%

Heated to 2200 K, 1.5 ps at each temperature: Be6O6 and Be2O

Spiral of single atoms of Be and O, Be20O9

Start (Å):
O (-0.46, 0.83, -0.04); Be (-1.65, -0.05, 0.06); Be (-1.25, -1.70, 0.02); Be (0.15, -2.39, 0.07); O (1.88, -2.11, -0.10); Be (3.07, -0.95, -0.04); O (3.31, 0.61, 0.02); Be (2.79, 2.27, -0.05); O (1.58, 3.43, -0.03); Be (0.09, 4.03, 0.00); Be (-1.55, 4.04, 0.03); O (-3.11, 3.08, -0.06); Be (-4.37, 1.93, 0.03); Be (-4.73, 0.38, -0.00); O (-4.82, -1.31, 0.05); O (-4.29, -2.96, -0.09); Be (-3.34, -4.36, 0.02); Be (-1.87, -5.21, -0.02); Be (-0.28, -5.69, 0.04); O (1.49, -5.74, 0.08); Be (3.04, -5.12, -0.03); Be (4.41, -4.29, -0.00); Be (5.65, -3.01, -0.00); O (6.18, -1.35, -0.03); Be (6.53, 0.16, 0.05); Be (6.44, 1.86, 0.12); Be (5.84, 3.50, 0.04); Be (4.85, 4.90, -0.02); Be (3.61, 6.12, 0.04)

Relaxed: Be20O9
Energy released: 802 kcal/mol, ±2%

Relaxed positions (Å):
O -1.35 2.10 0.12
Be -2.11 0.73 0.07
Be -1.57 -1.35 0.03
Be 0.56 -2.24 0.10
O 1.87 -1.70 0.20
Be 2.59 -0.49 0.24
O 3.24 0.80 0.26
Be 2.79 2.29 0.21
O 1.42 2.78 0.19
Be 0.04 2.54 0.16
Be -2.78 2.74 0.09
O -3.57 1.40 0.03
Be -4.49 0.31 -0.04
Be -4.97 -1.66 -0.15
O -4.59 -3.00 0.59
O -4.54 -2.94 -0.98
Be -3.21 -3.19 -0.15
Be -1.12 -3.37 -0.08
Be 0.38 -4.81 -0.19
O 1.64 -5.46 -0.26
Be 2.99 -5.04 -0.26
Be 4.76 -3.93 -0.21
Be 6.20 -2.41 -0.14
O 6.87 -1.16 -0.08
Be 6.30 0.13 0.03
Be 4.65 1.40 0.17
Be 4.68 3.64 0.12
Be 5.72 5.47 0.07
Be 6.78 7.34 0.03

Heated to 2200 K, 1.5 ps at each temperature: Be10O4, Be4O2 and 3 Be2O